# Computed enthalpies of isomers (isolated molecules, 298.15 K)

## C5H10O (±0.16 kcal/mol)

| isomer | relative enthalpy (kcal/mol) |
| --- | --- |
| C/C=C/COC | 0.0 |
| C/C=C\COC | 1.6 |

## C9H16N4S2 (±0.2 kcal/mol)

| isomer | relative enthalpy (kcal/mol) |
| --- | --- |
| CS[C@@H]1SCCC[C@@H]1CCn1cnnn1 | 0.0 |
| CS[C@@H]1SCCC[C@H]1CCn1cnnn1 | 1.0 |

## C9H19BFN2O3P (±0.3 kcal/mol)

| isomer | relative enthalpy (kcal/mol) |
| --- | --- |
| CC(=O)N[C@@H]1C[C@H](B(O)O)[C@@H]([P@@](C)CF)CN1 | 0.0 |
| CC(=O)N[C@@H]1C[C@@H](B(O)O)[C@@H]([P@](C)CF)CN1 | 1.4 |
| CC(=O)N[C@@H]1C[C@@H](B(O)O)[C@@H]([P@@](C)CF)CN1 | 4.4 |

## C16H23N5O3 (±1 kcal/mol)

| isomer | relative enthalpy (kcal/mol) |
| --- | --- |
| NC(=O)c1ccccc1NC(=O)N[C@@H]1NCN[C@H]2OCCCC[C@@H]12 | 0.0 |
| CC(C)[C@@H]1N[C@@H](O)C[C@@](CN)(NC(=O)c2cc3cc[nH]c3cn2)O1 | 7.0 |
| CN[C@@H](C(=O)O)[C@](C)(N)c1cccc(N(C)c2ocnc2CN)c1 | 32.2 |
| CC(=O)N[C@@H](C(=O)[C@@H]1CCO[C@@H]2CCCN[C@@H]21)c1ncc(C)nn1 | 41.5 |
| C#CN(C[C@@H]1C[C@H](C(C)(C)CC(N)=O)[C@@H](C(N)=O)N1)c1ccno1 | 77.6 |
| CC[C@@]1(C=O)CC[C@@](CCO)(Cn2cc(NC)nn2)c2oncc21 | 87.4 |
| C#CC[C@@](CNO)(/N=N/[C@@H]1CN[C@@H]2CCCC[C@@H]12)c1cnc(O)o1 | 139.3 |